**Calculated enthalpies of isomers (isolated molecules, 298.15 K)**

**C11H10ClNO3 (±1.1 kJ/mol)**

| isomer | enthalpy above the lowest of these (kJ/mol) |
| --- | --- |
| NC(=O)COC(=O)/C=C\c1ccc(Cl)cc1 | 14 |
| NC(=O)COC(=O)/C=C/c1ccc(Cl)cc1 | 0 |

**C5H7FN4O4S (±1 kJ/mol)**

| isomer | enthalpy above the lowest of these (kJ/mol) |
| --- | --- |
| NS(=O)(=O)CC/C(=N/O)c1onnc1F | 9 |
| NS(=O)(=O)CC/C(=N\O)c1onnc1F | 0 |

**C6H9ClO2S (±0.8 kJ/mol)**

| isomer | enthalpy above the lowest of these (kJ/mol) |
| --- | --- |
| C[S@@](=O)/C=C/C(=O)CCCl | 0 |
| C[S@@](=O)/C=C\C(=O)CCCl | 10 |

**C14H17Cl (±3 kJ/mol)**

| isomer | enthalpy above the lowest of these (kJ/mol) |
| --- | --- |
| CC(C)[C@@H]1CCC=C1c1ccc(Cl)cc1 | 0 |
| CC[C@@H]1C=CCC[C@H]1c1ccc(Cl)cc1 | 4 |

**C10H18O2S2 (±1 kJ/mol)**

| isomer | enthalpy above the lowest of these (kJ/mol) |
| --- | --- |
| C=C[C@@H]1COCC[C@H]1O[C@@H](CS)SC | 0 |
| C=C[C@@H]1COCC[C@H]1O[C@H](CS)SC | 11 |
| C=C[C@@H]1COCC[C@@H]1O[C@H](CS)SC | 25 |
| C=C[C@@H]1COCC[C@@H]1O[C@@H](CS)SC | 17 |

**C7H12N2 (±0.8 kJ/mol)**

| isomer | enthalpy above the lowest of these (kJ/mol) |
| --- | --- |
| CCC/C=C/CC=[N+]=[N-] | 0 |
| CCC/C=C\CC=[N+]=[N-] | 4 |

**C7H10O2S (±0.8 kJ/mol)**

| isomer | enthalpy above the lowest of these (kJ/mol) |
| --- | --- |
| O=C[C@@H]1CCC(=O)[C@@H](S)C1 | 0 |
| O=C[C@@H]1CCC(=O)[C@H](S)C1 | 2 |

**C8H12ClN (±1.9 kJ/mol)**

| isomer | enthalpy above the lowest of these (kJ/mol) |
| --- | --- |
| CC(C)(C)c1ccc(Cl)[nH]1 | 0 |
| CN(C)[C@H]1C=C[C@@H](Cl)C=C1 | 131 |
| N#CCCC[C@@H](Cl)C1CC1 | 85 |
| CC#CCN(C)/C=C/CCl | 239 |